Computed isomers (isolated molecules, 298.15 K, from a machine-learned potential, ±0.2 kcal/mol):

**C3H5NO3**

isomer	ΔH relative to the lowest isomer listed (kcal/mol)
C/C(=C\O)[N+](=O)[O-]	5.9
C/C(=C/O)[N+](=O)[O-]	0.0

**C6H8O3S**

isomer	ΔH relative to the lowest isomer listed (kcal/mol)
CC(=O)COC(=O)/C=C/S	1.5
CC(=O)COC(=O)/C=C\S	0.0

**C9H11F2N**

isomer	ΔH relative to the lowest isomer listed (kcal/mol)
N#CC[C@H]1CCC=C[C@H]1C(F)F	1.2
N#CC[C@H]1CCC=C[C@@H]1C(F)F	0.0

**C6H10O3S**

isomer	ΔH relative to the lowest isomer listed (kcal/mol)
CS/C=C/[C@H](O)CC(=O)O	0.6
CS/C=C\[C@H](O)CC(=O)O	0.0